# Reaction enthalpies from bond strengths, calculated (gas phase, 298.15 K, bond dissociation enthalpies in kJ/mol, ±1.8 kJ/mol)

CC(C#N)CS + water, O -> OCS + CCC#N: ΔH 50.2 kJ/mol
  broken: C-C in CC(C#N)CS 313.8, O-H in water, O 496.4
  formed: C-O in OCS 372.7, C-H in CCC#N 387.3

CC(C)C(C)C + hydrogen sulfide, S -> methanethiol, CS + CCC(C)C: ΔH 20.9 kJ/mol
  broken: C-C in CC(C)C(C)C 364.7, S-H in hydrogen sulfide, S 380.5
  formed: C-S in methanethiol, CS 311.1, C-H in CCC(C)C 413.2